## Conformers (calculated, isolated molecules, atoms numbered as in the SMILES, hydrogens last, ±0.4 kJ/mol)

### ON[C@H]1CN[C@H]2CCC[C@H]2C1

conformer	shape	relative energy (kJ/mol)
1	H12-O1-N2-C3 -126°; O1-N2-C3-C4 75°; N2 on C3 equatorial; C7 on C6 axial; C9 on C10 equatorial	0.00
2	H12-O1-N2-C3 125°; O1-N2-C3-C4 55°; N2 on C3 equatorial; C7 on C6 axial; C9 on C10 equatorial	2.47
3	H12-O1-N2-C3 125°; O1-N2-C3-C4 167°; N2 on C3 equatorial; C7 on C6 axial; C9 on C10 equatorial	2.56
4	H12-O1-N2-C3 -125°; O1-N2-C3-C4 -178°; N2 on C3 equatorial; C7 on C6 axial; C9 on C10 equatorial	4.31
5	H12-O1-N2-C3 -125°; O1-N2-C3-C4 -55°; N2 on C3 equatorial; C7 on C6 axial; C9 on C10 equatorial	5.38

### ON[C@H]1CN[C@H]2CCC[C@@H]2C1

conformer	shape	relative energy (kJ/mol)
1	H12-O1-N2-C3 -128°; O1-N2-C3-C4 76°; N2 on C3 axial; C7 on C6 equatorial; C9 on C10 equatorial	0.00
2	H12-O1-N2-C3 -124°; O1-N2-C3-C4 -177°; N2 on C3 axial; C7 on C6 equatorial; C9 on C10 equatorial	6.41
3	H12-O1-N2-C3 -129°; O1-N2-C3-C4 -51°; N2 on C3 axial; C7 on C6 equatorial; C9 on C10 equatorial	11.52
4	H12-O1-N2-C3 52°; O1-N2-C3-C4 70°; N2 on C3 axial; C7 on C6 equatorial; C9 on C10 equatorial	12.40
5	H12-O1-N2-C3 -127°; O1-N2-C3-C4 78°	22.07

### ON[C@H]1CN[C@@H]2CCC[C@@H]2C1

conformer	shape	relative energy (kJ/mol)
1	H12-O1-N2-C3 -127°; O1-N2-C3-C4 75°; N2 on C3 equatorial; C7 on C6 equatorial; C9 on C10 axial	0.00
2	H12-O1-N2-C3 124°; O1-N2-C3-C4 56°; N2 on C3 equatorial; C7 on C6 equatorial; C9 on C10 axial	0.64
3	H12-O1-N2-C3 -124°; O1-N2-C3-C4 -180°; N2 on C3 equatorial; C7 on C6 equatorial; C9 on C10 axial	4.18
4	H12-O1-N2-C3 -125°; O1-N2-C3-C4 -54°; N2 on C3 equatorial; C7 on C6 equatorial; C9 on C10 axial	4.41
5	H12-O1-N2-C3 -125°; O1-N2-C3-C4 -179°; N2 on C3 equatorial; C7 on C6 equatorial; C9 on C10 axial	9.87